Conformers, calculated (isolated molecules, atoms numbered as in the SMILES, hydrogens last, machine-learned potential, ±0.4 kJ/mol)

O=C=C(COc1ccccc1)c1ccncc1:

conformer: shape, energy above the lowest (kJ/mol)
1: C2-C3-C4-O5 112°; C3-C4-O5-C6 -69°; C4-O5-C6-C7 163°; C2-C3-C12-C13 -173°, 0.0
2: C2-C3-C4-O5 111°; C3-C4-O5-C6 -66°; C4-O5-C6-C7 157°; C2-C3-C12-C13 -171°, 0.1
3: C2-C3-C4-O5 -105°; C3-C4-O5-C6 -175°; C4-O5-C6-C7 176°; C2-C3-C12-C13 -10°, 1.3

O=C=C(CS)CC(=O)O:

1: C2-C3-C4-S5 119°; C3-C4-S5-H12 -62°; C2-C3-C6-C7 115°; C3-C6-C7-O8 3°; C6-C7-O9-H15 -179°, 0.0
2: C2-C3-C4-S5 -121°; C3-C4-S5-H12 53°; C2-C3-C6-C7 86°; C3-C6-C7-O8 -23°; C6-C7-O9-H15 178°, 3.7
3: C2-C3-C4-S5 112°; C3-C4-S5-H12 152°; C2-C3-C6-C7 114°; C3-C6-C7-O8 4°; C6-C7-O9-H15 -179°, 4.5
4: C2-C3-C4-S5 -117°; C3-C4-S5-H12 59°; C2-C3-C6-C7 97°; C3-C6-C7-O8 143°; C6-C7-O9-H15 -177°, 7.8
5: C2-C3-C4-S5 -53°; C3-C4-S5-H12 -59°; C2-C3-C6-C7 114°; C3-C6-C7-O8 -1°; C6-C7-O9-H15 -180°, 8.4

O=C=C(C[N+](=O)[O-])C1CCC1:

1: C2-C3-C4-N5 -105°; C3-C4-N5-O6 -117°; C2-C3-C8-C9 101°, 0.0
2: C2-C3-C4-N5 96°; C3-C4-N5-O6 141°; C2-C3-C8-C9 -128°, 0.6
3: C2-C3-C4-N5 -105°; C3-C4-N5-O6 92°; C2-C3-C8-C9 -117°, 1.1
4: C2-C3-C4-N5 103°; C3-C4-N5-O6 -91°; C2-C3-C8-C9 113°, 4.5

O=C=C(Cc1ccc(C(F)(F)F)cc1)[N+](=O)[O-]:

1: C2-C3-C4-C5 0°; C3-C4-C5-C6 -92°; C7-C8-C9-F10 34°; C2-C3-N15-O16 -180°, 0.0
2: C2-C3-C4-C5 102°; C3-C4-C5-C6 98°; C7-C8-C9-F10 -34°; C2-C3-N15-O16 179°, 0.8
3: C2-C3-C4-C5 101°; C3-C4-C5-C6 97°; C7-C8-C9-F10 137°; C2-C3-N15-O16 178°, 0.9
4: C2-C3-C4-C5 97°; C3-C4-C5-C6 89°; C7-C8-C9-F10 151°; C2-C3-N15-O16 179°, 1.1

O=C=C(Cc1ccc(Cl)cc1)C1CCC1:

1: C2-C3-C4-C5 -121°; C3-C4-C5-C6 -112°; C2-C3-C12-C13 -7°, 0.0
2: C2-C3-C4-C5 120°; C3-C4-C5-C6 116°; C2-C3-C12-C13 111°, 0.5
3: C2-C3-C4-C5 121°; C3-C4-C5-C6 107°; C2-C3-C12-C13 114°, 0.6
4: C2-C3-C4-C5 -121°; C3-C4-C5-C6 51°; C2-C3-C12-C13 -6°, 0.6

O=C=C(Cc1ccc(Cl)cc1)c1ccncc1:

1: C2-C3-C4-C5 115°; C3-C4-C5-C6 -34°; C2-C3-C12-C13 179°, 0.0
2: C2-C3-C4-C5 115°; C3-C4-C5-C6 -34°; C2-C3-C12-C13 177°, 0.0
3: C2-C3-C4-C5 113°; C3-C4-C5-C6 146°; C2-C3-C12-C13 -178°, 0.1
4: C2-C3-C4-C5 -1°; C3-C4-C5-C6 92°; C2-C3-C12-C13 -178°, 0.3